# Conformers (calculated, isolated molecules, atoms numbered as in the SMILES, hydrogens last, ±0.1 kcal/mol)

## CC[P@](CCl)c1ccccc1

| conformer | shape | relative energy (kcal/mol) |
| --- | --- | --- |
| 1 | C1-C2-P3-C4 176°; C2-P3-C4-Cl5 -50°; C2-P3-C6-C7 -159° | 0.00 |
| 2 | C1-C2-P3-C4 -71°; C2-P3-C4-Cl5 -48°; C2-P3-C6-C7 16° | 0.02 |
| 3 | C1-C2-P3-C4 172°; C2-P3-C4-Cl5 72°; C2-P3-C6-C7 -133° | 0.68 |
| 4 | C1-C2-P3-C4 171°; C2-P3-C4-Cl5 -176°; C2-P3-C6-C7 45° | 1.32 |
| 5 | C1-C2-P3-C4 -80°; C2-P3-C4-Cl5 -176°; C2-P3-C6-C7 43° | 1.93 |

## c1ccc(CN2c3nnoc3[C@H]3NCC[C@H]32)cc1

| conformer | shape | relative energy (kcal/mol) |
| --- | --- | --- |
| 1 | C3-C4-C5-N6 -114°; C4-C5-N6-C7 -171° | 0.00 |
| 2 | C3-C4-C5-N6 -76°; C4-C5-N6-C7 65° | 0.08 |
| 3 | C3-C4-C5-N6 60°; C4-C5-N6-C7 -171° | 0.10 |
| 4 | C3-C4-C5-N6 -118°; C4-C5-N6-C7 -174° | 1.39 |

## c1ccc(CN2c3nnoc3[C@H]3NCC[C@@H]32)cc1

| conformer | shape | relative energy (kcal/mol) |
| --- | --- | --- |
| 1 | C3-C4-C5-N6 124°; C4-C5-N6-C7 178° | 0.00 |
| 2 | C3-C4-C5-N6 -58°; C4-C5-N6-C7 -179° | 0.35 |
| 3 | C3-C4-C5-N6 -99°; C4-C5-N6-C7 -69° | 0.50 |
| 4 | C3-C4-C5-N6 -120°; C4-C5-N6-C7 70° | 2.36 |

## O=S(=O)(Nc1ccccc1)[C@H]1CCC[C@H]1C#Cc1nnon1

| conformer | shape | relative energy (kcal/mol) |
| --- | --- | --- |
| 1 | O1-S2-N4-C5 59°; S2-N4-C5-C6 -37°; O1-S2-C11-C12 53° | 0.00 |
| 2 | O1-S2-N4-C5 -43°; S2-N4-C5-C6 32°; O1-S2-C11-C12 68° | 1.23 |
| 3 | O1-S2-N4-C5 63°; S2-N4-C5-C6 133°; O1-S2-C11-C12 78° | 1.60 |
| 4 | O1-S2-N4-C5 -60°; S2-N4-C5-C6 -128°; O1-S2-C11-C12 -178° | 2.70 |
| 5 | O1-S2-N4-C5 168°; S2-N4-C5-C6 -131°; O1-S2-C11-C12 -48° | 3.96 |

## O=S(=O)(Nc1ccccc1)[C@H]1CCC[C@@H]1C#Cc1nnon1

| conformer | shape | relative energy (kcal/mol) |
| --- | --- | --- |
| 1 | O1-S2-N4-C5 -174°; S2-N4-C5-C6 -29°; O1-S2-C11-C12 -70° | 0.00 |
| 2 | O1-S2-N4-C5 55°; S2-N4-C5-C6 158°; O1-S2-C11-C12 67° | 0.06 |
| 3 | O1-S2-N4-C5 -173°; S2-N4-C5-C6 -33°; O1-S2-C11-C12 -73° | 0.66 |
| 4 | O1-S2-N4-C5 180°; S2-N4-C5-C6 40°; O1-S2-C11-C12 60° | 1.32 |
| 5 | O1-S2-N4-C5 168°; S2-N4-C5-C6 -129°; O1-S2-C11-C12 -43° | 2.72 |

## C#CO[C@](CC)(c1ccc(/C=C(/C#N)C=C)cn1)[Si](C)(C)CC

| conformer | shape | relative energy (kcal/mol) |
| --- | --- | --- |
| 1 | C2-O3-C4-C5 -59°; O3-C4-C5-C6 -57°; O3-C4-C7-C8 -22°; C9-C10-C11-C12 -143°; C11-C12-C15-C16 -174° | 0.00 |
| 2 | C2-O3-C4-C5 50°; O3-C4-C5-C6 58°; O3-C4-C7-C8 -10°; C9-C10-C11-C12 36°; C11-C12-C15-C16 -173° | 0.24 |
| 3 | C2-O3-C4-C5 50°; O3-C4-C5-C6 57°; O3-C4-C7-C8 -9°; C9-C10-C11-C12 -143°; C11-C12-C15-C16 -174° | 0.28 |
| 4 | C2-O3-C4-C5 49°; O3-C4-C5-C6 57°; O3-C4-C7-C8 -8°; C9-C10-C11-C12 -37°; C11-C12-C15-C16 174° | 0.40 |
| 5 | C2-O3-C4-C5 -54°; O3-C4-C5-C6 -55°; O3-C4-C7-C8 -22°; C9-C10-C11-C12 -141°; C11-C12-C15-C16 -175° | 1.18 |